Isomers of C6H11O3P (calculated, gas phase, 298.15 K, from a machine-learned potential, ±0.5 kcal/mol):

isomer	relative enthalpy (kcal/mol)
CP(C)C/C(O)=C/C(=O)O	0.0
CC(=O)OC(=O)CP(C)C	1.4
CP(C)CC(=O)C=C(O)O	6.6
CP(C)[C@H](O)/C=C\C(=O)O	18.1
CP(C)COC(=O)CC=O	20.6
CP(C)CC(=O)[C@H](O)C=O	24.9